Deprotonation enthalpies (computed, gas phase, 298.15 K, from a machine-learned potential, ±2 kJ/mol)

**CSC1CCC(N)CC1**

| ion formed | atom | deprotonation enthalpy (kJ/mol) |
| --- | --- | --- |
| CSC1CCC([NH-])CC1 | N | 1633 |

**CSC1CCC(S)CC1**

| ion formed | atom | deprotonation enthalpy (kJ/mol) |
| --- | --- | --- |
| CSC1CCC([S-])CC1 | S | 1458 |